Calculated tautomers (gas phase, 298.15 K, machine-learned potential, ±1.9 kJ/mol):

tautomer A	tautomer B	ΔH (A to B) (kJ/mol)	ΔG (A to B) (kJ/mol)
CC1CCC(C=O)C1	CC1CCC(=CO)C1	29	29
CC1CCC([N+](=O)[O-])C1	CC1CCC(=[N+]([O-])O)C1	40	40
CCC1CCC(C(C)=O)C1	CCC1CCC(=C(C)O)C1	36	37
CCC1CCC(C(C)=O)C1	C=C(O)C1CCC(CC)C1	50	53
CCC1CCC(C(N)=O)C1	CCC1CCC(=C(N)O)C1	91	92
CCC1CCC(C(N)=O)C1	CCC1CCC(C(=N)O)C1	48	52